**Electron affinities of radicals, calculated (gas phase, 298.15 K, machine-learned potential, ±3 kJ/mol)**

radical                     anion                        electron affinity (kJ/mol)
[C]#CCOCc1ccc(C(F)(F)F)cc1  [C-]#CCOCc1ccc(C(F)(F)F)cc1  337